Proton affinities of CCC(=O)CS(C)(=O)=O (calculated, isolated molecules, 298.15 K, ±0.02 eV)

{"ion_formed": "CCC(=O)CS(C)(=O)=[OH+]", "atom": "O", "proton_affinity_ev": 8.583}
{"ion_formed": "CCC(=[OH+])CS(C)(=O)=O", "atom": "O", "proton_affinity_ev": 8.561}